A molecule relaxed and distorted: calculated positions (Å); atoms in the order of the SMILES, hydrogens last

C#CC[C@H](NCN)C(=O)O

Relaxed:
atom  x (Å)   y (Å)   z (Å)
C1    0.130   1.000   -2.840
C2    0.716   0.318   -2.036
C3    1.366   -0.484  -1.003
C4    0.928   -0.034  0.398
N5    -0.510  0.092   0.597
C6    -1.204  -1.192  0.771
N7    -2.608  -1.054  1.040
C8    1.622   1.280   0.781
O9    2.741   1.549   0.447
O10   0.882   2.070   1.561
H11   -0.353  1.599   -3.571
H12   1.117   -1.534  -1.150
H13   2.448   -0.378  -1.077
H14   1.295   -0.769  1.120
H15   -0.902  0.563   -0.216
H16   -0.728  -1.695  1.613
H17   -1.094  -1.834  -0.107
H18   -2.762  -0.411  1.805
H19   -3.106  -0.702  0.234
H20   0.021   1.616   1.634

215.5 kcal/mol higher:
atom  x (Å)   y (Å)   z (Å)
C1    0.188   1.034   -2.747
C2    0.738   0.322   -2.157
C3    1.384   -0.677  -1.083
C4    1.179   0.013   0.537
N5    -0.485  0.176   0.746
C6    -1.253  -1.127  0.848
N7    -2.603  -1.132  0.975
C8    1.648   1.183   0.659
O9    2.600   1.412   0.298
O10   0.897   2.083   1.543
H11   -0.430  1.789   -3.523
H12   0.919   -1.515  -1.103
H13   2.441   -0.338  -1.015
H14   1.239   -0.776  1.121
H15   -0.863  0.580   -0.229
H16   -0.690  -1.750  1.520
H17   -1.084  -1.871  -0.193
H18   -2.796  -0.357  1.786
H19   -3.109  -0.648  0.289
H20   -0.157  1.603   1.614